# Tautomeric equilibria, calculated (gas phase, 298.15 K, ±0.018 eV)

tautomer A         tautomer B         ΔH (A to B) (eV)  ΔG (A to B) (eV)
C#CC1=C(O)OC(C)C1  C#CC1CC(C)OC1=O    -0.691            -0.679
C#CC1CC(F)=C(O)O1  C#CC1CC(F)C(=O)O1  -1.198            -1.178
C#CC1C=C(N)C(O)O1  C#CC1CC(N)C(=O)O1  -0.822            -0.812
C#CC1CC(N)=C(O)O1  C#CC1CC(N)C(=O)O1  -1.009            -1.000
C#CC1CC(=N)C(O)O1  C#CC1CC(N)C(=O)O1  -0.853            -0.845
C#CC1=C(O)OC(O)C1  C#CC1CC(O)OC1=O    -0.704            -0.694
C#CC1CC=C(O)O1     C#CC1CCC(=O)O1     -1.055            -1.037
C=CC1CC(C)=C(O)O1  C=CC1CC(C)C(=O)O1  -1.045            -0.997
C=CC1C=C(N)C(O)O1  C=CC1CC(N)C(=O)O1  -0.845            -0.847
C=CC1CC(N)=C(O)O1  C=CC1CC(N)C(=O)O1  -1.076            -1.042
C=CC1CC(=N)C(O)O1  C=CC1CC(N)C(=O)O1  -0.877            -0.877
C=CC1CC(=S)C(O)O1  C=CC1CC(S)C(=O)O1  -1.053            -1.049
C=CC1CC(S)=C(O)O1  C=CC1CC(S)C(=O)O1  -0.865            -0.856
C=CC1C=C(S)C(O)O1  C=CC1CC(S)C(=O)O1  -0.977            -0.967